Calculated conformers of O=C(Nc1cnsc1)Nc1cc2cnccc2nn1 (isolated molecules, atoms numbered as in the SMILES, hydrogens last, from a machine-learned potential, ±0.004 eV):

| conformer | shape | relative energy (eV) |
| --- | --- | --- |
| 1 | O1-C2-N3-C4 0°; C2-N3-C4-C5 179°; O1-C2-N9-C10 -179°; C2-N9-C10-C11 179°; hydrogen bond N3-H···N19 1.89 Å | 0.000 |
| 2 | O1-C2-N3-C4 0°; C2-N3-C4-C5 1°; O1-C2-N9-C10 -180°; C2-N9-C10-C11 180°; hydrogen bond N3-H···N19 1.88 Å | 0.058 |
| 3 | O1-C2-N3-C4 0°; C2-N3-C4-C5 179°; O1-C2-N9-C10 0°; C2-N9-C10-C11 1° | 0.076 |
| 4 | O1-C2-N3-C4 1°; C2-N3-C4-C5 -1°; O1-C2-N9-C10 0°; C2-N9-C10-C11 0° | 0.135 |